Vibrations (computed, isolated molecules, harmonic):

CO[C@@H](N)n1cncn1, C4H8N4O:

Frequencies (harmonic, cm-1): 48, 92, 149, 169, 205, 280, 335, 393, 461, 572, 654, 691, 791, 884, 908, 920, 959, 975, 1036, 1116, 1162, 1180, 1190, 1221, 1240, 1276, 1284, 1317, 1368, 1381, 1443, 1464, 1491, 1499, 1525, 1540, 1660, 3027, 3032, 3112, 3164, 3271, 3298, 3508, 3601
Zero-point energy: 87.0 kcal/mol
Entropy at 298.15 K (vibrations below 60 cm^-1 counted as 60): 383.1 J/(mol K)
Rotational constants (GHz): 4.087, 1.128, 0.925

C#C[C@@H]1CCC[C@@](CC)(C(=O)Nc2cnc(N(C)C)cn2)OC1, C17H24N4O2:

Frequencies (harmonic, cm-1): 16, 24, 36, 47, 66, 75, 86, 98, 119, 123, 143, 170, 172, 189, 197, 215, 216, 255, 269, 282, 290, 330, 347, 363, 376, 400, 418, 428, 432, 454, 499, 503, 529, 552, 568, 573, 606, 644, 650, 651, 682, 698, 743, 748, 765, 787, 789, 807, 848, 882, 889, 894, 934, 960, 968, 969, 980, 1026, 1027, 1038, 1041, 1073, 1086, 1098, 1105, 1129, 1138, 1149, 1164, 1166, 1192, 1201, 1213, 1228, 1242, 1264, 1267, 1296, 1299, 1312, 1322, 1336, 1349, 1358, 1371, 1379, 1392, 1396, 1409, 1412, 1419, 1424, 1446, 1476, 1483, 1490, 1491, 1493, 1501, 1503, 1508, 1511, 1520, 1521, 1524, 1546, 1562, 1594, 1638, 1733, 2166, 2988, 2999, 3029, 3043, 3045, 3049, 3050, 3060, 3062, 3074, 3086, 3090, 3106, 3107, 3114, 3117, 3123, 3140, 3141, 3170, 3206, 3242, 3461, 3590
Zero-point energy: 250.0 kcal/mol
Entropy at 298.15 K (vibrations below 60 cm^-1 counted as 60): 664.7 J/(mol K)
Rotational constants (GHz): 0.568, 0.115, 0.105

[SiH3][C@@H]1C=C1Cl, C3H5ClSi:

Frequencies (harmonic, cm-1): 88, 105, 239, 300, 374, 534, 586, 679, 697, 766, 838, 944, 956, 969, 972, 1046, 1166, 1312, 1784, 2243, 2245, 2253, 3046, 3310
Zero-point energy: 39.2 kcal/mol
Entropy at 298.15 K (vibrations below 60 cm^-1 counted as 60): 340.4 J/(mol K)
Rotational constants (GHz): 6.987, 1.602, 1.388

N#CC[C@@H](O)[C@@H](O)Cc1ccc(F)cc1, C11H12FNO2:

Frequencies (harmonic, cm-1): 33, 41, 46, 78, 88, 109, 170, 202, 262, 306, 342, 351, 358, 371, 396, 411, 425, 428, 473, 493, 517, 566, 615, 645, 729, 780, 836, 844, 857, 882, 892, 942, 961, 980, 1016, 1035, 1051, 1070, 1113, 1114, 1150, 1178, 1184, 1229, 1233, 1246, 1267, 1290, 1306, 1318, 1325, 1341, 1384, 1392, 1401, 1449, 1468, 1481, 1489, 1553, 1642, 1660, 2294, 2994, 3024, 3053, 3074, 3117, 3138, 3179, 3182, 3216, 3217, 3805, 3814
Zero-point energy: 134.3 kcal/mol
Entropy at 298.15 K (vibrations below 60 cm^-1 counted as 60): 504.1 J/(mol K)
Rotational constants (GHz): 2.184, 0.213, 0.207

N#CC[C@@H](O)[C@H](O)Cc1ccc(F)cc1, C11H12FNO2:

Frequencies (harmonic, cm-1): 30, 37, 56, 73, 92, 149, 171, 204, 280, 286, 332, 351, 362, 373, 413, 423, 428, 467, 493, 498, 552, 568, 645, 678, 728, 775, 828, 836, 853, 881, 905, 954, 961, 976, 980, 1031, 1035, 1083, 1092, 1117, 1140, 1178, 1197, 1218, 1228, 1232, 1268, 1288, 1312, 1322, 1339, 1350, 1379, 1396, 1431, 1448, 1458, 1476, 1489, 1553, 1642, 1660, 2296, 3022, 3051, 3075, 3082, 3110, 3133, 3180, 3180, 3216, 3217, 3780, 3805
Zero-point energy: 134.6 kcal/mol
Entropy at 298.15 K (vibrations below 60 cm^-1 counted as 60): 500.6 J/(mol K)
Rotational constants (GHz): 1.275, 0.267, 0.239

COc1ccc([C@@H]2C=COC2)cc1, C11H12O2:

Frequencies (harmonic, cm-1): 28, 72, 78, 113, 180, 210, 239, 274, 341, 386, 416, 433, 490, 548, 583, 642, 720, 726, 753, 769, 823, 826, 842, 853, 913, 943, 948, 966, 979, 1008, 1031, 1070, 1085, 1096, 1129, 1170, 1183, 1196, 1213, 1226, 1239, 1266, 1280, 1309, 1331, 1338, 1377, 1404, 1457, 1479, 1506, 1512, 1518, 1553, 1630, 1660, 1664, 3019, 3050, 3066, 3087, 3133, 3157, 3170, 3176, 3205, 3218, 3238, 3262
Zero-point energy: 129.8 kcal/mol
Entropy at 298.15 K (vibrations below 60 cm^-1 counted as 60): 441.0 J/(mol K)
Rotational constants (GHz): 2.630, 0.382, 0.362